## Conformers, calculated (isolated molecules, atoms numbered as in the SMILES, hydrogens last, machine-learned potential, ±0.1 kcal/mol)

### Cc1ccncc1/C(=N\C(=N/O)[C@@H]1CNCO1)Nc1ccccc1

conformer  shape                                                                                                                                energy above the lowest (kcal/mol)
1          C6-C7-C8-N9 81°; C8-N9-C10-N11 -84°; C10-N11-O12-H31 -180°; N9-C10-C13-C14 58°; C7-C8-N18-C19 -174°                                  0.00
2          C6-C7-C8-N9 66°; C8-N9-C10-N11 -96°; C10-N11-O12-H31 -179°; N9-C10-C13-C14 67°; C7-C8-N18-C19 -172°                                  0.82
3          C6-C7-C8-N9 -62°; C8-N9-C10-N11 99°; C10-N11-O12-H31 178°; N9-C10-C13-C14 174°; C7-C8-N18-C19 175°                                   1.14
4          C6-C7-C8-N9 -56°; C8-N9-C10-N11 106°; C10-N11-O12-H31 12°; N9-C10-C13-C14 170°; C7-C8-N18-C19 -18°; hydrogen bond O12-H···N9 2.02 Å  1.18
5          C6-C7-C8-N9 98°; C8-N9-C10-N11 -68°; C10-N11-O12-H31 180°; N9-C10-C13-C14 65°; C7-C8-N18-C19 -176°                                   1.19

### Cc1ccncc1/C(=N\C(=N\O)[C@@H]1CNCO1)Nc1ccccc1

conformer  shape                                                                                                 energy above the lowest (kcal/mol)
1          C6-C7-C8-N9 102°; C8-N9-C10-N11 -52°; C10-N11-O12-H31 -179°; N9-C10-C13-C14 74°; C7-C8-N18-C19 -180°  0.00
2          C6-C7-C8-N9 -83°; C8-N9-C10-N11 59°; C10-N11-O12-H31 -176°; N9-C10-C13-C14 97°; C7-C8-N18-C19 174°    1.93
3          C6-C7-C8-N9 70°; C8-N9-C10-N11 52°; C10-N11-O12-H31 -176°; N9-C10-C13-C14 109°; C7-C8-N18-C19 1°      2.97
4          C6-C7-C8-N9 108°; C8-N9-C10-N11 112°; C10-N11-O12-H31 -174°; N9-C10-C13-C14 124°; C7-C8-N18-C19 179°  3.03

### Sc1nc(C[C@@]23CCCC[C@@H]2OCN3)cc2ncccc12

conformer  shape                                                                                                                                            energy above the lowest (kcal/mol)
1          H22-S1-C2-N3 -1°; N3-C4-C5-C6 85°; C4-C5-C6-C7 180°; C5 on C6 axial; N14 on C6 equatorial; O12 on C11 axial                                      0.00
2          H22-S1-C2-N3 0°; N3-C4-C5-C6 84°; C4-C5-C6-C7 71°; C5 on C6 axial; N14 on C6 equatorial; O12 on C11 axial                                        0.44
3          H22-S1-C2-N3 0°; N3-C4-C5-C6 88°; C4-C5-C6-C7 -56°; C5 on C6 axial; N14 on C6 equatorial; O12 on C11 axial                                       1.61
4          H22-S1-C2-N3 2°; N3-C4-C5-C6 73°; C4-C5-C6-C7 61°; C5 on C6 equatorial; N14 on C6 axial; O12 on C11 equatorial; hydrogen bond N14-H···N3 2.16 Å  1.82

### NCCOC(=O)O

conformer  shape                                                                                     energy above the lowest (kcal/mol)
1          H8-N1-C2-C3 -65°; N1-C2-C3-O4 65°; C2-C3-O4-C5 180°; C3-O4-C5-O6 -1°; O4-C5-O7-H14 180°   0.00
2          H8-N1-C2-C3 60°; N1-C2-C3-O4 62°; C2-C3-O4-C5 -178°; C3-O4-C5-O6 -1°; O4-C5-O7-H14 180°   0.21
3          H8-N1-C2-C3 179°; N1-C2-C3-O4 -63°; C2-C3-O4-C5 -86°; C3-O4-C5-O6 -2°; O4-C5-O7-H14 180°  0.33
4          H8-N1-C2-C3 -49°; N1-C2-C3-O4 -61°; C2-C3-O4-C5 102°; C3-O4-C5-O6 1°; O4-C5-O7-H14 -179°  0.60
5          H8-N1-C2-C3 -59°; N1-C2-C3-O4 178°; C2-C3-O4-C5 84°; C3-O4-C5-O6 1°; O4-C5-O7-H14 -180°   1.04

14
NCCOC(=O)O conformer 1, 0.00 kcal/mol
N -0.6312 1.6446 -1.2519
C 0.6703 1.0281 -1.0291
C 0.6780 0.3091 0.2925
O -0.2790 -0.7634 0.1775
C -0.3991 -1.5087 1.2668
O 0.2132 -1.3797 2.2928
O -1.3257 -2.4484 1.0369
H -1.3374 0.9261 -1.3407
H -0.6318 2.1660 -2.1171
H 0.9719 0.3245 -1.8129
H 1.4246 1.8135 -0.9817
H 0.3694 0.9676 1.1013
H 1.6552 -0.1129 0.5190
H -1.3783 -2.9664 1.8465

14
NCCOC(=O)O conformer 2, 0.21 kcal/mol
N 1.6706 -1.4370 -0.5778
C 1.5882 -0.3326 0.3642
C 0.4445 0.6307 0.1379
O -0.7700 -0.1283 0.2860
C -1.8804 0.5658 0.0776
O -1.9523 1.7324 -0.2024
O -2.9274 -0.2549 0.2306
H 1.7887 -1.0910 -1.5209
H 0.8060 -1.9614 -0.5647
H 1.5073 -0.7460 1.3695
H 2.5187 0.2349 0.3260
H 0.4690 1.0585 -0.8642
H 0.4454 1.4431 0.8639
H -3.7083 0.2858 0.0745

14
NCCOC(=O)O conformer 3, 0.33 kcal/mol
N 0.0068 1.7840 1.1124
C -0.7225 1.1438 0.0230
C -0.9757 -0.3034 0.3634
O 0.2753 -1.0139 0.4855
C 0.7695 -1.4791 -0.6538
O 0.2699 -1.4002 -1.7448
O 1.9432 -2.0684 -0.3924
H 0.1941 2.7520 0.8918
H 0.9046 1.3331 1.2331
H -1.6915 1.6329 -0.0836
H -0.2206 1.1923 -0.9487
H -1.5870 -0.7885 -0.3925
H -1.4307 -0.3891 1.3453
H 2.2646 -2.3956 -1.2388

14
NCCOC(=O)O conformer 4, 0.60 kcal/mol
N 1.1951 1.2924 -0.6213
C -0.1318 1.0703 -1.1705
C -1.0711 0.2480 -0.3094
O -0.5276 -1.0687 -0.1027
C 0.0387 -1.2876 1.0759
O 0.1294 -0.5188 1.9968
O 0.5081 -2.5413 1.0832
H 1.1370 1.6173 0.3352
H 1.7155 0.4259 -0.6016
H -0.0213 0.5880 -2.1413
H -0.6114 2.0352 -1.3462
H -2.0240 0.0931 -0.8107
H -1.2347 0.7154 0.6587
H 0.8982 -2.6693 1.9539

### CC(=O)OCNC(=O)NCC1CC1

conformer  shape                                                                                                                        energy above the lowest (kcal/mol)
1          C1-C2-O4-C5 179°; C2-O4-C5-N6 67°; O4-C5-N6-C7 80°; C5-N6-C7-O8 13°; N6-C7-N9-C10 -167°                                      0.00
2          C1-C2-O4-C5 -177°; C2-O4-C5-N6 87°; O4-C5-N6-C7 -113°; C5-N6-C7-O8 -161°; N6-C7-N9-C10 177°; hydrogen bond N9-H···O3 1.94 Å  0.61
3          C1-C2-O4-C5 180°; C2-O4-C5-N6 67°; O4-C5-N6-C7 79°; C5-N6-C7-O8 14°; N6-C7-N9-C10 -171°                                      0.97
4          C1-C2-O4-C5 180°; C2-O4-C5-N6 65°; O4-C5-N6-C7 79°; C5-N6-C7-O8 13°; N6-C7-N9-C10 13°                                        1.51
5          C1-C2-O4-C5 180°; C2-O4-C5-N6 65°; O4-C5-N6-C7 79°; C5-N6-C7-O8 14°; N6-C7-N9-C10 15°                                        1.52

### CC#C[C@@H]1C(=O)NC(=O)[C@@H]1[C@@H]1CO1

conformer  shape                energy above the lowest (kcal/mol)
1          C8-C10-C11-C12 31°   0.00
2          C8-C10-C11-C12 159°  2.00
3          C8-C10-C11-C12 161°  2.01
4          C8-C10-C11-C12 -97°  3.56
5          C8-C10-C11-C12 -87°  4.27